## Tautomers (computed, gas phase, 298.15 K, ±1.8 kJ/mol)

| tautomer A | tautomer B | ΔH (A to B) (kJ/mol) | ΔG (A to B) (kJ/mol) | B at equilibrium (%) |
| --- | --- | --- | --- | --- |
| COCC(=O)CC(C)(C)C | COCC(O)=CC(C)(C)C | 37 | 39 | <1 |
| COCC(=O)CC(C)(C)C | COC=C(O)CC(C)(C)C | 29 | 30 | <1 |
| COCC(=O)CC(C)C | COCC(O)=CC(C)C | 36 | 37 | <1 |
| COCC(=O)CC(C)C | COC=C(O)CC(C)C | 29 | 30 | <1 |